## Conformers, calculated (gas phase, atoms numbered as in the SMILES, hydrogens last, machine-learned potential, ±0.004 eV)

### COC(CCO)(CCC#N)OC

conformer: shape, ΔE (eV)
1: C1-O2-C3-C4 55°; O2-C3-C4-C5 179°; C3-C4-C5-O6 74°; C4-C5-O6-H20 -44°; O2-C3-C7-C8 -62°; hydrogen bond O6-H···O11 2.00 Å, 0.000
2: C1-O2-C3-C4 -57°; O2-C3-C4-C5 -57°; C3-C4-C5-O6 179°; C4-C5-O6-H20 -63°; O2-C3-C7-C8 -178°, 0.078
3: C1-O2-C3-C4 -55°; O2-C3-C4-C5 -174°; C3-C4-C5-O6 79°; C4-C5-O6-H20 178°; O2-C3-C7-C8 64°, 0.091
4: C1-O2-C3-C4 -177°; O2-C3-C4-C5 168°; C3-C4-C5-O6 68°; C4-C5-O6-H20 168°; O2-C3-C7-C8 48°, 0.117
5: C1-O2-C3-C4 177°; O2-C3-C4-C5 168°; C3-C4-C5-O6 79°; C4-C5-O6-H20 -178°; O2-C3-C7-C8 -95°, 0.141

### CSc1n[nH]c([C@@H](N)OCOC(F)(F)F)n1

1: C1-S2-C3-N4 2°; N5-C6-C7-N8 21°; C6-C7-N8-H22 -169°; C6-C7-O9-C10 82°; C7-O9-C10-O11 68°, 0.000
2: C1-S2-C3-N4 1°; N5-C6-C7-N8 -155°; C6-C7-N8-H22 24°; C6-C7-O9-C10 171°; C7-O9-C10-O11 -70°, 0.004
3: C1-S2-C3-N4 -175°; N5-C6-C7-N8 -152°; C6-C7-N8-H22 -92°; C6-C7-O9-C10 169°; C7-O9-C10-O11 -71°, 0.045
4: C1-S2-C3-N4 0°; N5-C6-C7-N8 23°; C6-C7-N8-H22 73°; C6-C7-O9-C10 79°; C7-O9-C10-O11 73°, 0.053
5: C1-S2-C3-N4 175°; N5-C6-C7-N8 19°; C6-C7-N8-H22 -169°; C6-C7-O9-C10 77°; C7-O9-C10-O11 72°, 0.084

### CC(=O)Cc1cc(C2CCC2)on1

1: C1-C2-C4-C5 -81°; C2-C4-C5-C6 -66°; C6-C7-C8-C9 129°, 0.000
2: C1-C2-C4-C5 78°; C2-C4-C5-C6 64°; C6-C7-C8-C9 -128°, 0.000
3: C1-C2-C4-C5 77°; C2-C4-C5-C6 66°; C6-C7-C8-C9 -102°, 0.017
4: C1-C2-C4-C5 75°; C2-C4-C5-C6 66°; C6-C7-C8-C9 57°, 0.034

### C[C@@H](OO)c1ccc(N)cc1

1: C1-C2-O3-O4 -172°; C2-O3-O4-H16 -84°; C1-C2-C5-C6 114°; C7-C8-N9-H19 -26°, 0.000
2: C1-C2-O3-O4 -176°; C2-O3-O4-H16 118°; C1-C2-C5-C6 99°; C7-C8-N9-H19 155°, 0.061
3: C1-C2-O3-O4 65°; C2-O3-O4-H16 89°; C1-C2-C5-C6 164°; C7-C8-N9-H19 -27°, 0.063
4: C1-C2-O3-O4 -63°; C2-O3-O4-H16 -115°; C1-C2-C5-C6 117°; C7-C8-N9-H19 27°, 0.071
5: C1-C2-O3-O4 -69°; C2-O3-O4-H16 116°; C1-C2-C5-C6 -15°; C7-C8-N9-H19 -26°, 0.095

### CC(C)(C)c1nc([C@@H](N)Cl)c([C@@H](N)C#N)nc1C#N

1: C1-C2-C5-N6 -2°; N6-C7-C8-N9 -25°; C7-C8-N9-H30 175°; C7-C11-C12-N13 155°; C11-C12-N13-H33 171°, 0.000
2: C1-C2-C5-N6 118°; N6-C7-C8-N9 -24°; C7-C8-N9-H30 176°; C7-C11-C12-N13 163°; C11-C12-N13-H33 46°, 0.018
3: C1-C2-C5-N6 119°; N6-C7-C8-N9 -45°; C7-C8-N9-H30 177°; C7-C11-C12-N13 -58°; C11-C12-N13-H33 -63°, 0.098
4: C1-C2-C5-N6 -118°; N6-C7-C8-N9 -117°; C7-C8-N9-H30 61°; C7-C11-C12-N13 135°; C11-C12-N13-H33 55°, 0.165
5: C1-C2-C5-N6 -122°; N6-C7-C8-N9 141°; C7-C8-N9-H30 69°; C7-C11-C12-N13 -39°; C11-C12-N13-H33 -49°; hydrogen bond N9-H···N13 2.04 Å, 0.181

### CC(C)(C)c1nc([C@@H](N)Cl)c([C@H](N)C#N)nc1C#N

1: C1-C2-C5-N6 -123°; N6-C7-C8-N9 -25°; C7-C8-N9-H30 48°; C7-C11-C12-N13 -73°; C11-C12-N13-H33 177°, 0.000
2: C1-C2-C5-N6 118°; N6-C7-C8-N9 -34°; C7-C8-N9-H30 49°; C7-C11-C12-N13 75°; C11-C12-N13-H33 -63°, 0.036
3: C1-C2-C5-N6 121°; N6-C7-C8-N9 -43°; C7-C8-N9-H30 53°; C7-C11-C12-N13 54°; C11-C12-N13-H33 56°, 0.066
4: C1-C2-C5-N6 1°; N6-C7-C8-N9 -48°; C7-C8-N9-H30 53°; C7-C11-C12-N13 -163°; C11-C12-N13-H33 -51°, 0.126
5: C1-C2-C5-N6 -2°; N6-C7-C8-N9 158°; C7-C8-N9-H30 72°; C7-C11-C12-N13 -64°; C11-C12-N13-H33 -173°; hydrogen bond N9-H···N13 2.11 Å, 0.145